**Bond lengths and angles, computed (gas phase, atoms numbered as in the SMILES, hydrogens last)**

**CC(C)[C@H]1CC[C@@H](C(=O)Nc2ccnnc2/C=N\c2ccn[nH]2)C1**

bond: length (Å)
- C1-C2: 1.525
- C2-C3: 1.524
- C2-C4: 1.526
- C4-C5: 1.530
- C5-C6: 1.523
- C6-C7: 1.548
- C7-C8: 1.516
- C8=O9: 1.213
- C8-N10: 1.384
- N10-C11: 1.385
- C11:C12: 1.385
- C12:C13: 1.391
- C13:N14: 1.331
- N14:N15: 1.331
- N15:C16: 1.329
- C16-C17: 1.488
- C17=N18: 1.280
- N18-C19: 1.389
- C19:C20: 1.388
- C20:C21: 1.404
- C21:N22: 1.334
- N22:N23: 1.336
- C7-C24: 1.540
- C24-C4: 1.545
- C16:C11: 1.411
- N23:C19: 1.357

angle: value (degrees)
- C1-C2-C3: 110.1
- C1-C2-C4: 111.0
- C3-C2-C4: 111.5
- C2-C4-C5: 114.9
- C2-C4-C24: 113.4
- C5-C4-C24: 103.7
- C4-C5-C6: 103.3
- C5-C6-C7: 103.3
- C6-C7-C8: 108.6
- C6-C7-C24: 105.0
- C8-C7-C24: 111.9
- C7-C8-O9: 124.4
- C7-C8-N10: 112.9
- O9-C8-N10: 122.6

**C[Si](C)(C)/C=C/C(=O)OCCCl**

bond: length (Å)
- C1-Si2: 1.866
- Si2-C3: 1.866
- Si2-C4: 1.865
- Si2-C5: 1.869
- C5=C6: 1.339
- C6-C7: 1.482
- C7=O8: 1.205
- C7-O9: 1.351
- O9-C10: 1.434
- C10-C11: 1.513
- C11-Cl12: 1.781

angle: value (degrees)
- C1-Si2-C3: 109.9
- C1-Si2-C4: 110.6
- C1-Si2-C5: 108.2
- C3-Si2-C4: 110.5
- C3-Si2-C5: 108.2
- C4-Si2-C5: 109.3
- Si2-C5-C6: 124.8
- C5-C6-C7: 120.9
- C6-C7-O8: 125.8
- C6-C7-O9: 110.7
- O8-C7-O9: 123.5
- C7-O9-C10: 115.3
- O9-C10-C11: 109.8
- C10-C11-Cl12: 108.8

**C[Si](C)(C)/C=C\C(=O)OCCCl**

bond: length (Å)
- C1-Si2: 1.872
- Si2-C3: 1.864
- Si2-C4: 1.864
- Si2-C5: 1.891
- C5=C6: 1.341
- C6-C7: 1.476
- C7=O8: 1.208
- C7-O9: 1.349
- O9-C10: 1.434
- C10-C11: 1.513
- C11-Cl12: 1.781

angle: value (degrees)
- C1-Si2-C3: 108.4
- C1-Si2-C4: 108.4
- C1-Si2-C5: 103.7
- C3-Si2-C4: 112.7
- C3-Si2-C5: 111.7
- C4-Si2-C5: 111.6
- Si2-C5-C6: 130.8
- C5-C6-C7: 122.3
- C6-C7-O8: 125.7
- C6-C7-O9: 110.9
- O8-C7-O9: 123.3
- C7-O9-C10: 115.4
- O9-C10-C11: 109.9
- C10-C11-Cl12: 108.7